Distorted molecules: calculated positions (Å), relaxed positions (Å), forces (eV/Å, ±0.009) and work on the way back, half of force times distance (eV); atoms in the order of the SMILES, hydrogens last

Clc1ccc(CO/C=C/c2ccccc2)cc1

| atom | x (Å) | y (Å) | z (Å) | x0 (Å) | y0 (Å) | z0 (Å) | Fx (eV/Å) | Fy (eV/Å) | Fz (eV/Å) | work (eV) |
| --- | --- | --- | --- | --- | --- | --- | --- | --- | --- | --- |
| Cl1 | -2.514 | 1.691 | 4.579 | -2.514 | 1.691 | 4.579 | 0.007 | 0.001 | -0.001 | 0.000 |
| C2 | -1.263 | 1.783 | 3.385 | -1.263 | 1.783 | 3.385 | -0.001 | 0.011 | -0.010 | 0.000 |
| C3 | -1.376 | 2.698 | 2.348 | -1.376 | 2.698 | 2.348 | -0.018 | -0.001 | 0.033 | 0.000 |
| C4 | -0.373 | 2.754 | 1.388 | -0.373 | 2.754 | 1.388 | 0.014 | -0.011 | -0.028 | 0.000 |
| C5 | 0.735 | 1.914 | 1.461 | 0.735 | 1.914 | 1.461 | -0.012 | 0.010 | -0.010 | 0.000 |
| C6 | 1.823 | 2.014 | 0.422 | 1.823 | 2.014 | 0.422 | 0.054 | -0.029 | 0.011 | 0.000 |
| O7 | 2.522 | 0.798 | 0.216 | 2.522 | 0.798 | 0.216 | 0.208 | -0.049 | 0.042 | 0.000 |
| C8 | 1.867 | -0.175 | -0.467 | 1.867 | -0.175 | -0.467 | -2.106 | 0.999 | -0.252 | 0.000 |
| C9 | 0.553 | -0.086 | -0.894 | 0.605 | -0.153 | -0.913 | 4.575 | -4.865 | -1.096 | 0.292 |
| C10 | -0.002 | -1.262 | -1.658 | -0.002 | -1.262 | -1.658 | -0.304 | 1.075 | 0.502 | 0.000 |
| C11 | -1.391 | -1.425 | -1.615 | -1.391 | -1.425 | -1.615 | -0.006 | -0.145 | -0.076 | 0.000 |
| C12 | -2.010 | -2.473 | -2.285 | -2.010 | -2.473 | -2.285 | -0.051 | -0.012 | 0.014 | 0.000 |
| C13 | -1.251 | -3.380 | -3.016 | -1.251 | -3.380 | -3.016 | 0.011 | -0.014 | -0.022 | 0.000 |
| C14 | 0.130 | -3.220 | -3.080 | 0.130 | -3.220 | -3.080 | -0.037 | 0.017 | 0.053 | 0.000 |
| C15 | 0.748 | -2.169 | -2.416 | 0.748 | -2.169 | -2.416 | 0.108 | 0.194 | 0.125 | 0.000 |
| C16 | 0.830 | 1.008 | 2.512 | 0.830 | 1.008 | 2.512 | -0.019 | 0.005 | 0.023 | 0.000 |
| C17 | -0.167 | 0.935 | 3.476 | -0.167 | 0.935 | 3.476 | 0.005 | -0.012 | 0.003 | 0.000 |
| H18 | -2.239 | 3.345 | 2.291 | -2.239 | 3.345 | 2.291 | 0.006 | -0.003 | -0.002 | 0.000 |
| H19 | -0.464 | 3.455 | 0.567 | -0.464 | 3.455 | 0.567 | 0.000 | -0.001 | 0.003 | 0.000 |
| H20 | 1.411 | 2.371 | -0.526 | 1.411 | 2.371 | -0.526 | -0.005 | -0.014 | -0.009 | 0.000 |
| H21 | 2.589 | 2.717 | 0.747 | 2.589 | 2.717 | 0.747 | -0.004 | 0.005 | 0.007 | 0.000 |
| H22 | 2.514 | -1.028 | -0.612 | 2.514 | -1.028 | -0.612 | -0.200 | -0.029 | -0.087 | 0.000 |
| H23 | -0.043 | 0.681 | -0.681 | -0.043 | 0.681 | -0.681 | -2.252 | 2.871 | 0.809 | 0.000 |
| H24 | -1.985 | -0.727 | -1.039 | -1.985 | -0.727 | -1.039 | -0.006 | -0.008 | -0.013 | 0.000 |
| H25 | -3.084 | -2.582 | -2.234 | -3.084 | -2.582 | -2.234 | 0.001 | -0.006 | -0.003 | 0.000 |
| H26 | -1.730 | -4.195 | -3.540 | -1.730 | -4.195 | -3.540 | 0.006 | 0.010 | 0.005 | 0.000 |
| H27 | 0.727 | -3.909 | -3.661 | 0.727 | -3.909 | -3.661 | 0.006 | 0.007 | 0.001 | 0.000 |
| H28 | 1.817 | -2.037 | -2.506 | 1.817 | -2.037 | -2.506 | 0.012 | -0.004 | -0.014 | 0.000 |
| H29 | 1.682 | 0.346 | 2.568 | 1.682 | 0.346 | 2.568 | 0.007 | -0.012 | -0.001 | 0.000 |
| H30 | -0.103 | 0.227 | 4.289 | -0.103 | 0.227 | 4.289 | 0.004 | 0.009 | -0.009 | 0.000 |

Sum of the work: 0.292 eV. Energy above the relaxed shape: 0.278 eV

Nc1ccc([C@@H]2CC[C@H](C=O)C2)cc1

| atom | x (Å) | y (Å) | z (Å) | x0 (Å) | y0 (Å) | z0 (Å) | Fx (eV/Å) | Fy (eV/Å) | Fz (eV/Å) | work (eV) |
| --- | --- | --- | --- | --- | --- | --- | --- | --- | --- | --- |
| N1 | -0.493 | 2.541 | -4.077 | -0.412 | 2.498 | -4.096 | 7.512 | -6.566 | -1.155 | 0.456 |
| C2 | -0.040 | 1.720 | -2.964 | -0.092 | 1.753 | -2.954 | -5.708 | 2.619 | 1.890 | 0.201 |
| C3 | -1.001 | 1.701 | -1.797 | -0.966 | 1.713 | -1.865 | 4.820 | -1.541 | -3.043 | 0.179 |
| C4 | -0.674 | 0.898 | -0.741 | -0.679 | 0.930 | -0.757 | -1.777 | 0.785 | 0.590 | 0.012 |
| C5 | 0.478 | 0.163 | -0.647 | 0.487 | 0.162 | -0.695 | 2.764 | -0.141 | -3.117 | 0.087 |
| C6 | 0.794 | -0.716 | 0.481 | 0.780 | -0.708 | 0.497 | 1.273 | -0.363 | 1.438 | 0.001 |
| C7 | -0.155 | -1.850 | 0.670 | -0.188 | -1.892 | 0.656 | 0.620 | -3.093 | -1.250 | 0.063 |
| C8 | 0.058 | -2.308 | 2.095 | -0.016 | -2.302 | 2.113 | -6.435 | 2.238 | 0.417 | 0.249 |
| C9 | 0.093 | -0.919 | 2.865 | 0.017 | -0.939 | 2.841 | -3.448 | -1.884 | -0.852 | 0.160 |
| C10 | -1.403 | -0.596 | 3.156 | -1.411 | -0.550 | 3.129 | 0.392 | 6.645 | -4.851 | 0.217 |
| O11 | -2.018 | 0.436 | 2.603 | -2.018 | 0.342 | 2.588 | 2.594 | -4.874 | 2.618 | 0.209 |
| C12 | 0.708 | -0.022 | 1.895 | 0.718 | 0.018 | 1.867 | 1.677 | 0.049 | -1.590 | 0.032 |
| C13 | 1.384 | 0.203 | -1.779 | 1.351 | 0.209 | -1.784 | -4.505 | 2.092 | 1.335 | 0.077 |
| C14 | 1.073 | 0.982 | -2.914 | 1.073 | 0.991 | -2.901 | 2.067 | -1.006 | -0.176 | -0.006 |
| H15 | -1.049 | 3.250 | -3.971 | -1.014 | 3.283 | -3.913 | -3.514 | 4.801 | 1.287 | 0.055 |
| H16 | 0.402 | 2.728 | -4.607 | 0.390 | 2.779 | -4.635 | -2.039 | 0.302 | 0.375 | 0.015 |
| H17 | -1.834 | 2.272 | -1.950 | -1.877 | 2.297 | -1.892 | -2.213 | 1.180 | 0.269 | 0.070 |
| H18 | -1.390 | 0.859 | 0.059 | -1.372 | 0.923 | 0.076 | -0.139 | -0.056 | 0.468 | 0.001 |
| H19 | 1.821 | -1.137 | 0.364 | 1.784 | -1.121 | 0.372 | -0.609 | 0.351 | -0.026 | 0.014 |
| H20 | -0.040 | -2.745 | -0.069 | 0.020 | -2.695 | -0.051 | 0.026 | 1.633 | 1.066 | 0.051 |
| H21 | -1.143 | -1.506 | 0.533 | -1.211 | -1.550 | 0.481 | -1.283 | 0.418 | -0.037 | 0.035 |
| H22 | -0.812 | -2.985 | 2.444 | -0.802 | -2.963 | 2.481 | 1.277 | 0.972 | -0.374 | 0.010 |
| H23 | 0.882 | -2.796 | 2.244 | 0.939 | -2.811 | 2.255 | 4.889 | -2.755 | 0.678 | 0.164 |
| H24 | 0.523 | -1.032 | 3.806 | 0.521 | -1.027 | 3.805 | 1.134 | -0.073 | 1.557 | -0.002 |
| H25 | -1.905 | -1.221 | 3.781 | -1.916 | -1.186 | 3.880 | -1.680 | -1.825 | 1.905 | 0.072 |
| H26 | 1.666 | 0.327 | 2.192 | 1.718 | 0.269 | 2.215 | 1.049 | 0.056 | 0.324 | 0.029 |
| H27 | 0.174 | 0.844 | 1.741 | 0.153 | 0.944 | 1.787 | -1.551 | 1.921 | -0.009 | 0.112 |
| H28 | 2.247 | -0.306 | -1.727 | 2.264 | -0.373 | -1.764 | 2.886 | -1.767 | 0.072 | 0.082 |
| H29 | 1.770 | 1.015 | -3.753 | 1.762 | 1.004 | -3.736 | -0.082 | -0.115 | 0.190 | 0.003 |

Sum of the work: 2.650 eV. Energy above the relaxed shape: 2.637 eV

C=C[C@@H](CF)O/C=C/c1ccncc1

| atom | x (Å) | y (Å) | z (Å) | x0 (Å) | y0 (Å) | z0 (Å) | Fx (eV/Å) | Fy (eV/Å) | Fz (eV/Å) | work (eV) |
| --- | --- | --- | --- | --- | --- | --- | --- | --- | --- | --- |
| C1 | 1.505 | 1.714 | -2.333 | 1.505 | 1.714 | -2.333 | -0.042 | -0.009 | -0.012 | 0.000 |
| C2 | 0.244 | 1.861 | -1.932 | 0.244 | 1.861 | -1.932 | 0.043 | 0.013 | 0.011 | 0.000 |
| C3 | -0.137 | 2.325 | -0.556 | -0.137 | 2.325 | -0.556 | -0.006 | -0.040 | -0.016 | 0.000 |
| C4 | -0.475 | 3.797 | -0.577 | -0.475 | 3.797 | -0.577 | -0.002 | 0.031 | -0.009 | 0.000 |
| F5 | -0.681 | 4.254 | 0.709 | -0.681 | 4.254 | 0.709 | 0.000 | 0.003 | 0.007 | 0.000 |
| O6 | -1.308 | 1.664 | -0.090 | -1.308 | 1.664 | -0.090 | -0.020 | 0.034 | 0.006 | 0.000 |
| C7 | -1.188 | 0.386 | 0.328 | -1.188 | 0.386 | 0.328 | 0.023 | 0.062 | -0.032 | 0.000 |
| C8 | -0.085 | -0.376 | 0.339 | -0.085 | -0.376 | 0.339 | -0.274 | 0.038 | 0.018 | 0.000 |
| C9 | -0.061 | -1.753 | 0.833 | -0.061 | -1.753 | 0.833 | 2.464 | 0.109 | -0.213 | 0.000 |
| C10 | 1.275 | -2.342 | 0.956 | 1.165 | -2.403 | 0.985 | -9.541 | -5.351 | 2.514 | 0.724 |
| C11 | 1.202 | -3.711 | 1.450 | 1.202 | -3.711 | 1.450 | 1.250 | 1.841 | -0.744 | 0.000 |
| N12 | 0.117 | -4.419 | 1.771 | 0.117 | -4.419 | 1.771 | 0.193 | 0.494 | -0.178 | 0.000 |
| C13 | -1.057 | -3.796 | 1.622 | -1.057 | -3.796 | 1.622 | -0.042 | 0.095 | -0.040 | 0.000 |
| C14 | -1.200 | -2.495 | 1.165 | -1.200 | -2.495 | 1.165 | 0.470 | -0.183 | 0.038 | 0.000 |
| H15 | 2.332 | 1.877 | -1.656 | 2.332 | 1.877 | -1.656 | 0.013 | -0.001 | 0.011 | 0.000 |
| H16 | 1.742 | 1.425 | -3.346 | 1.742 | 1.425 | -3.346 | 0.000 | 0.002 | 0.006 | 0.000 |
| H17 | -0.581 | 1.687 | -2.612 | -0.581 | 1.687 | -2.612 | -0.010 | -0.003 | -0.009 | 0.000 |
| H18 | 0.681 | 2.165 | 0.152 | 0.681 | 2.165 | 0.152 | 0.007 | -0.001 | 0.005 | 0.000 |
| H19 | -1.387 | 3.967 | -1.149 | -1.387 | 3.967 | -1.149 | 0.004 | -0.002 | -0.004 | 0.000 |
| H20 | 0.351 | 4.356 | -1.013 | 0.351 | 4.356 | -1.013 | -0.014 | -0.008 | 0.011 | 0.000 |
| H21 | -2.142 | 0.026 | 0.686 | -2.142 | 0.026 | 0.686 | 0.000 | 0.000 | -0.003 | 0.000 |
| H22 | 0.854 | 0.012 | -0.026 | 0.854 | 0.012 | -0.026 | -0.006 | 0.018 | -0.008 | 0.000 |
| H23 | 2.088 | -1.892 | 0.745 | 2.088 | -1.892 | 0.745 | 5.495 | 3.060 | -1.433 | 0.000 |
| H24 | 2.151 | -4.216 | 1.570 | 2.151 | -4.216 | 1.570 | -0.016 | -0.227 | 0.082 | 0.000 |
| H25 | -1.935 | -4.374 | 1.876 | -1.935 | -4.374 | 1.876 | -0.026 | -0.027 | 0.016 | 0.000 |
| H26 | -2.193 | -2.083 | 1.061 | -2.193 | -2.083 | 1.061 | 0.036 | 0.051 | -0.023 | 0.000 |

Sum of the work: 0.724 eV. Energy above the relaxed shape: 0.680 eV

NC[C@@H]1CC[C@H](C=O)C1=O

| atom | x (Å) | y (Å) | z (Å) | x0 (Å) | y0 (Å) | z0 (Å) | Fx (eV/Å) | Fy (eV/Å) | Fz (eV/Å) | work (eV) |
| --- | --- | --- | --- | --- | --- | --- | --- | --- | --- | --- |
| N1 | -1.823 | -0.949 | -1.034 | -1.882 | -0.970 | -1.026 | -5.200 | -0.007 | 0.989 | 0.157 |
| C2 | -1.032 | -1.813 | -0.274 | -0.946 | -1.860 | -0.341 | 4.951 | -0.233 | -1.729 | 0.276 |
| C3 | 0.261 | -1.032 | 0.267 | 0.193 | -1.049 | 0.260 | -3.303 | -3.885 | 1.592 | 0.140 |
| C4 | -0.097 | -0.125 | 1.408 | -0.172 | -0.083 | 1.386 | -5.081 | 0.424 | -4.016 | 0.244 |
| C5 | 0.989 | 0.715 | 1.464 | 0.959 | 0.957 | 1.378 | -3.454 | 10.827 | -3.771 | 1.524 |
| C6 | 1.334 | 1.095 | -0.052 | 1.250 | 1.165 | -0.102 | -2.510 | -2.091 | 0.553 | 0.018 |
| C7 | 0.473 | 2.091 | -0.673 | 0.428 | 2.273 | -0.737 | -1.778 | 4.367 | -0.840 | 0.464 |
| O8 | -0.221 | 2.989 | -0.150 | -0.252 | 3.046 | -0.113 | 1.330 | -2.466 | -0.665 | -0.103 |
| C9 | 0.815 | -0.245 | -0.819 | 0.849 | -0.148 | -0.774 | 1.675 | 2.852 | 6.946 | 0.323 |
| O10 | 0.923 | -0.496 | -1.920 | 0.981 | -0.390 | -1.950 | 0.435 | -1.368 | -6.699 | 0.041 |
| H11 | -2.783 | -1.429 | -1.150 | -2.774 | -1.424 | -1.158 | 2.048 | 1.461 | -0.014 | 0.013 |
| H12 | -1.489 | -0.716 | -1.927 | -1.526 | -0.746 | -1.946 | 0.655 | -0.064 | -1.091 | -0.001 |
| H13 | -1.514 | -2.400 | 0.456 | -1.476 | -2.366 | 0.466 | -0.715 | -0.267 | 0.872 | -0.014 |
| H14 | -0.498 | -2.449 | -0.991 | -0.529 | -2.631 | -0.996 | -0.372 | -1.037 | 0.322 | 0.099 |
| H15 | 0.990 | -1.824 | 0.669 | 0.979 | -1.730 | 0.608 | -0.657 | 1.121 | -0.855 | 0.082 |
| H16 | -1.252 | 0.438 | 1.202 | -1.120 | 0.398 | 1.143 | 3.552 | -1.208 | 0.015 | 0.258 |
| H17 | -0.328 | -0.595 | 2.238 | -0.274 | -0.583 | 2.346 | -0.702 | -2.677 | 4.078 | 0.185 |
| H18 | 0.588 | 1.885 | 1.950 | 0.675 | 1.886 | 1.865 | 1.188 | -3.072 | -1.259 | 0.104 |
| H19 | 1.808 | 0.648 | 1.914 | 1.843 | 0.558 | 1.877 | 6.537 | -2.023 | 4.212 | 0.128 |
| H20 | 2.264 | 1.405 | -0.444 | 2.292 | 1.376 | -0.352 | 1.628 | -0.179 | 0.213 | 0.035 |
| H21 | 0.606 | 2.173 | -1.812 | 0.496 | 2.321 | -1.836 | -0.228 | -0.477 | 1.146 | -0.037 |

Sum of the work: 3.938 eV. Energy above the relaxed shape: 4.210 eV